Enthalpies of isomers (computed, isolated molecules, 298.15 K)

C12H12ClF3O2 (±0.03 eV)

{"isomer": "O=C(O)CCC[C@@H](Cl)c1ccc(C(F)(F)F)cc1", "enthalpy_above_the_lowest_of_these_ev": 0.000}
{"isomer": "CC(=O)OCC[C@@H](Cl)c1ccc(C(F)(F)F)cc1", "enthalpy_above_the_lowest_of_these_ev": 0.329}
{"isomer": "O[C@@]1(Cl)C[C@@H](OC(F)(F)F)CCc2ccccc21", "enthalpy_above_the_lowest_of_these_ev": 0.503}

C9H16O2Si (±0.01 eV)

{"isomer": "C[Si](C)(C)[C@@H]1C[C@H]1/C=C/C(=O)O", "enthalpy_above_the_lowest_of_these_ev": 0.000}
{"isomer": "C[Si](C)(C)[C@@H]1C[C@H]1/C=C\\C(=O)O", "enthalpy_above_the_lowest_of_these_ev": 0.039}
{"isomer": "C[Si](C)(C)[C@@H]1C[C@@H]1/C=C/C(=O)O", "enthalpy_above_the_lowest_of_these_ev": 0.059}
{"isomer": "C[Si](C)(C)[C@@H]1C[C@@H]1/C=C\\C(=O)O", "enthalpy_above_the_lowest_of_these_ev": 0.139}

C8H17NO (±0.009 eV)

{"isomer": "CCO[C@@H]1CC[C@H]1N(C)C", "enthalpy_above_the_lowest_of_these_ev": 0.000}
{"isomer": "CCO[C@@H]1CC[C@@H]1N(C)C", "enthalpy_above_the_lowest_of_these_ev": 0.179}

C8H10O4 (±0.01 eV)

{"isomer": "CC(=O)CC(=O)/C=C/[C@@H](O)C=O", "enthalpy_above_the_lowest_of_these_ev": 0.000}
{"isomer": "CC(=O)CC(=O)/C=C\\[C@@H](O)C=O", "enthalpy_above_the_lowest_of_these_ev": 0.034}

C9H16OS (±0.009 eV)

{"isomer": "CC[C@@H]1C=CCC[C@H]1[S@@](C)=O", "enthalpy_above_the_lowest_of_these_ev": 0.000}
{"isomer": "CC[C@@H]1C=CCC[C@H]1[S@](C)=O", "enthalpy_above_the_lowest_of_these_ev": 0.025}
{"isomer": "CC[C@@H]1C=CCC[C@@H]1[S@@](C)=O", "enthalpy_above_the_lowest_of_these_ev": 0.044}
{"isomer": "CC[C@@H]1C=CCC[C@@H]1[S@](C)=O", "enthalpy_above_the_lowest_of_these_ev": 0.044}

C10H11FN2O (±0.03 eV)

{"isomer": "C/N=C(\\Cc1ccc(F)cc1)C(N)=O", "enthalpy_above_the_lowest_of_these_ev": 0.000}
{"isomer": "N#CC[C@@](N)(O)Cc1ccc(F)cc1", "enthalpy_above_the_lowest_of_these_ev": 0.066}
{"isomer": "NC[C@@H]1C(=O)N[C@H]1c1ccc(F)cc1", "enthalpy_above_the_lowest_of_these_ev": 0.402}
{"isomer": "N#C[C@@](O)(CF)Cc1ccc(N)cc1", "enthalpy_above_the_lowest_of_these_ev": 0.408}
{"isomer": "N#C[C@@](O)(CN)Cc1ccc(F)cc1", "enthalpy_above_the_lowest_of_these_ev": 0.417}
{"isomer": "NC[C@@H]1NC(=O)[C@H]1c1ccc(F)cc1", "enthalpy_above_the_lowest_of_these_ev": 0.460}
{"isomer": "N#C[C@@](O)(CCN)c1ccc(F)cc1", "enthalpy_above_the_lowest_of_these_ev": 0.463}
{"isomer": "CO[C@@](N)(C#N)Cc1ccc(F)cc1", "enthalpy_above_the_lowest_of_these_ev": 0.817}
{"isomer": "CC(=O)N[C@@H]1CN1c1ccc(F)cc1", "enthalpy_above_the_lowest_of_these_ev": 0.933}
{"isomer": "CC(=O)[C@@H]1CCc2cnncc2[C@H]1F", "enthalpy_above_the_lowest_of_these_ev": 1.030}
{"isomer": "CNc1c(C#CCCO)ccnc1F", "enthalpy_above_the_lowest_of_these_ev": 2.022}
{"isomer": "F[C@@H]1C[C@H](C#Cc2cnco2)CCN1", "enthalpy_above_the_lowest_of_these_ev": 2.197}

C7H7F3 (±0.009 eV)

{"isomer": "C#CC[C@@H]1C[C@H]1C(F)(F)F", "enthalpy_above_the_lowest_of_these_ev": 0.000}
{"isomer": "C#CC[C@@H]1C[C@@H]1C(F)(F)F", "enthalpy_above_the_lowest_of_these_ev": 0.121}

C8H13NO3S (±0.01 eV)

{"isomer": "COC(=O)[C@@]12C[C@@H](SC)N[C@]1(C)O2", "enthalpy_above_the_lowest_of_these_ev": 0.000}
{"isomer": "COC(=O)[C@@]12C[C@H](SC)N[C@]1(C)O2", "enthalpy_above_the_lowest_of_these_ev": 0.083}